**Mushroom cut from silicon carbide, C16H32Si14, heated, 1.5 ps at each temperature, computed**

| temperature (K) | bonds left from before heating | pieces | outcome |
| --- | --- | --- | --- |
| 300 | 100% | 1 | holds its shape |
| 700 | 100% | 1 | holds its shape |
| 1100 | 100% | 1 | holds its shape |
| 1600 | 100% | 1 | holds its shape |
| 2200 | 100% | 1 | holds its shape |